# Conformers of OCCc1cccc(CCSc2cccc(CC(O)O)c2)c1 (calculated, isolated molecules, atoms numbered as in the SMILES, hydrogens last, machine-learned potential, ±0.4 kJ/mol)

{"conformer": "1", "shape": "H23-O1-C2-C3 -178°; O1-C2-C3-C4 -173°; C2-C3-C4-C5 -130°; C7-C8-C9-C10 -123°; C8-C9-C10-S11 59°; hydrogen bond O19-H···O1 1.90 Å", "delta_e_kj_per_mol": 0.0}
{"conformer": "2", "shape": "H23-O1-C2-C3 53°; O1-C2-C3-C4 -63°; C2-C3-C4-C5 91°; C7-C8-C9-C10 -83°; C8-C9-C10-S11 -75°; hydrogen bond O19-H···O1 1.94 Å", "delta_e_kj_per_mol": 2.1}
{"conformer": "3", "shape": "H23-O1-C2-C3 -40°; O1-C2-C3-C4 58°; C2-C3-C4-C5 -120°; C7-C8-C9-C10 41°; C8-C9-C10-S11 165°; hydrogen bond O20-H···O1 1.89 Å", "delta_e_kj_per_mol": 4.4}
{"conformer": "4", "shape": "H23-O1-C2-C3 -73°; O1-C2-C3-C4 -71°; C2-C3-C4-C5 -119°; C7-C8-C9-C10 -96°; C8-C9-C10-S11 -169°; hydrogen bond O1-H···O20 1.96 Å", "delta_e_kj_per_mol": 8.8}
{"conformer": "5", "shape": "H23-O1-C2-C3 63°; O1-C2-C3-C4 179°; C2-C3-C4-C5 -91°; C7-C8-C9-C10 -114°; C8-C9-C10-S11 63°", "delta_e_kj_per_mol": 14.6}